Conformers of CC(C)(C)[C@@H](Cl)CCO, calculated (isolated molecules, atoms numbered as in the SMILES, hydrogens last, ±0.4 kJ/mol):

| conformer | shape | ΔE (kJ/mol) |
| --- | --- | --- |
| 1 | C1-C2-C5-Cl6 57°; C2-C5-C7-C8 169°; C5-C7-C8-O9 -62°; C7-C8-O9-H24 173° | 0.0 |
| 2 | C1-C2-C5-Cl6 -63°; C2-C5-C7-C8 -177°; C5-C7-C8-O9 -51°; C7-C8-O9-H24 83° | 0.6 |
| 3 | C1-C2-C5-Cl6 -65°; C2-C5-C7-C8 177°; C5-C7-C8-O9 89°; C7-C8-O9-H24 -59° | 3.6 |
| 4 | C1-C2-C5-Cl6 58°; C2-C5-C7-C8 173°; C5-C7-C8-O9 -172°; C7-C8-O9-H24 -173° | 4.7 |
| 5 | C1-C2-C5-Cl6 58°; C2-C5-C7-C8 170°; C5-C7-C8-O9 -174°; C7-C8-O9-H24 -72° | 5.5 |